Conformers of CC(C)(CCN)Cc1ccccc1 (calculated, gas phase, atoms numbered as in the SMILES, hydrogens last, ±0.1 kcal/mol)

conformer,shape,energy above the lowest (kcal/mol)
1,C1-C2-C4-C5 55°; C2-C4-C5-N6 176°; C4-C5-N6-H24 60°; C1-C2-C7-C8 179°; C2-C7-C8-C9 92°,0.00
2,C1-C2-C4-C5 -63°; C2-C4-C5-N6 180°; C4-C5-N6-H24 -64°; C1-C2-C7-C8 -61°; C2-C7-C8-C9 89°,0.32
3,C1-C2-C4-C5 -61°; C2-C4-C5-N6 180°; C4-C5-N6-H24 58°; C1-C2-C7-C8 60°; C2-C7-C8-C9 90°,0.44
4,C1-C2-C4-C5 61°; C2-C4-C5-N6 180°; C4-C5-N6-H24 -180°; C1-C2-C7-C8 63°; C2-C7-C8-C9 92°,0.53
5,C1-C2-C4-C5 43°; C2-C4-C5-N6 67°; C4-C5-N6-H24 -79°; C1-C2-C7-C8 177°; C2-C7-C8-C9 89°,1.36